# Conformers (computed, isolated molecules, atoms numbered as in the SMILES, hydrogens last, from a machine-learned potential, ±0.1 kcal/mol)

## CCCOC(=O)c1cccc(F)c1

conformer	shape	ΔE (kcal/mol)
1	C1-C2-C3-O4 -64°; C2-C3-O4-C5 179°; C3-O4-C5-O6 0°; O4-C5-C7-C8 -179°	0.00
2	C1-C2-C3-O4 -180°; C2-C3-O4-C5 180°; C3-O4-C5-O6 0°; O4-C5-C7-C8 -180°	0.15
3	C1-C2-C3-O4 59°; C2-C3-O4-C5 84°; C3-O4-C5-O6 2°; O4-C5-C7-C8 -179°	0.15
4	C1-C2-C3-O4 -177°; C2-C3-O4-C5 -85°; C3-O4-C5-O6 -1°; O4-C5-C7-C8 179°	0.16
5	C1-C2-C3-O4 61°; C2-C3-O4-C5 130°; C3-O4-C5-O6 1°; O4-C5-C7-C8 180°	1.06

## CCCOC(=O)c1cccc(SC)c1

conformer	shape	ΔE (kcal/mol)
1	C1-C2-C3-O4 64°; C2-C3-O4-C5 -178°; C3-O4-C5-O6 1°; O4-C5-C7-C8 1°; C10-C11-S12-C13 179°	0.00
2	C1-C2-C3-O4 179°; C2-C3-O4-C5 178°; C3-O4-C5-O6 -1°; O4-C5-C7-C8 -2°; C10-C11-S12-C13 179°	0.18
3	C1-C2-C3-O4 -63°; C2-C3-O4-C5 175°; C3-O4-C5-O6 0°; O4-C5-C7-C8 178°; C10-C11-S12-C13 179°	0.25
4	C1-C2-C3-O4 59°; C2-C3-O4-C5 84°; C3-O4-C5-O6 1°; O4-C5-C7-C8 2°; C10-C11-S12-C13 -1°	0.80

## CCCOC(=O)c1ccccc1

conformer	shape	ΔE (kcal/mol)
1	C1-C2-C3-O4 -63°; C2-C3-O4-C5 179°; C3-O4-C5-O6 0°; O4-C5-C7-C8 0°	0.00
2	C1-C2-C3-O4 59°; C2-C3-O4-C5 84°; C3-O4-C5-O6 1°; O4-C5-C7-C8 2°	0.14
3	C1-C2-C3-O4 177°; C2-C3-O4-C5 84°; C3-O4-C5-O6 2°; O4-C5-C7-C8 -179°	0.15
4	C1-C2-C3-O4 -180°; C2-C3-O4-C5 -180°; C3-O4-C5-O6 0°; O4-C5-C7-C8 -180°	0.16
5	C1-C2-C3-O4 -65°; C2-C3-O4-C5 105°; C3-O4-C5-O6 1°; O4-C5-C7-C8 2°	0.51

## CCOC(=O)c1cccc(-c2ccccc2)c1

conformer	shape	ΔE (kcal/mol)
1	C1-C2-O3-C4 179°; C2-O3-C4-O5 0°; O3-C4-C6-C7 180°; C9-C10-C11-C12 142°	0.00
2	C1-C2-O3-C4 177°; C2-O3-C4-O5 0°; O3-C4-C6-C7 -2°; C9-C10-C11-C12 142°	0.03
3	C1-C2-O3-C4 83°; C2-O3-C4-O5 1°; O3-C4-C6-C7 1°; C9-C10-C11-C12 38°	0.12
4	C1-C2-O3-C4 83°; C2-O3-C4-O5 0°; O3-C4-C6-C7 0°; C9-C10-C11-C12 -38°	0.13
5	C1-C2-O3-C4 82°; C2-O3-C4-O5 0°; O3-C4-C6-C7 178°; C9-C10-C11-C12 -141°	0.15

## CCOC(=O)c1cccc(C(=O)O)c1

conformer	shape	ΔE (kcal/mol)
1	C1-C2-O3-C4 -180°; C2-O3-C4-O5 0°; O3-C4-C6-C7 -180°; C9-C10-C11-O12 0°; C10-C11-O13-H23 180°	0.00
2	C1-C2-O3-C4 -179°; C2-O3-C4-O5 0°; O3-C4-C6-C7 179°; C9-C10-C11-O12 180°; C10-C11-O13-H23 180°	0.07
3	C1-C2-O3-C4 83°; C2-O3-C4-O5 1°; O3-C4-C6-C7 -178°; C9-C10-C11-O12 -1°; C10-C11-O13-H23 -180°	0.14
4	C1-C2-O3-C4 -180°; C2-O3-C4-O5 0°; O3-C4-C6-C7 0°; C9-C10-C11-O12 0°; C10-C11-O13-H23 -180°	0.19
5	C1-C2-O3-C4 -83°; C2-O3-C4-O5 -1°; O3-C4-C6-C7 178°; C9-C10-C11-O12 180°; C10-C11-O13-H23 180°	0.22

## CCOC(=O)c1cccc(C(=O)OC)c1

conformer	shape	ΔE (kcal/mol)
1	C1-C2-O3-C4 -178°; C2-O3-C4-O5 0°; O3-C4-C6-C7 -177°; C9-C10-C11-O12 1°; C10-C11-O13-C14 179°	0.00
2	C1-C2-O3-C4 -180°; C2-O3-C4-O5 0°; O3-C4-C6-C7 -179°; C9-C10-C11-O12 179°; C10-C11-O13-C14 179°	0.07
3	C1-C2-O3-C4 -180°; C2-O3-C4-O5 0°; O3-C4-C6-C7 0°; C9-C10-C11-O12 0°; C10-C11-O13-C14 180°	0.11
4	C1-C2-O3-C4 83°; C2-O3-C4-O5 1°; O3-C4-C6-C7 -178°; C9-C10-C11-O12 0°; C10-C11-O13-C14 -180°	0.12
5	C1-C2-O3-C4 -83°; C2-O3-C4-O5 -2°; O3-C4-C6-C7 179°; C9-C10-C11-O12 180°; C10-C11-O13-C14 -180°	0.23